**Bond lengths and angles, computed (isolated molecules, atoms numbered as in the SMILES, hydrogens last)**

**CC(=O)/C(=C\c1cnccn1)[C@@H](N)Cl**

bond      length (Å)
C1-C2     1.502
C2=O3     1.211
C2-C4     1.511
C4=C5     1.340
C5-C6     1.462
C6:C7     1.399
C7:N8     1.330
N8:C9     1.334
C9:C10    1.391
C10:N11   1.330
C4-C12    1.500
C12-N13   1.410
C12-Cl14  1.862
N11:C6    1.339

angle       value (degrees)
C1-C2-O3    122.8
C1-C2-C4    119.0
O3-C2-C4    117.8
C2-C4-C5    125.2
C2-C4-C12   113.1
C5-C4-C12   121.4
C4-C5-C6    125.9
C5-C6-C7    119.9
C5-C6-N11   119.4
C7-C6-N11   120.7
C6-C7-N8    122.8
C7-N8-C9    115.9
N8-C9-C10   121.9
C9-C10-N11  122.2

**CC(=O)/C(=C/n1nnnc1F)C[C@@H](O)P(C)C**

bond     length (Å)
C1-C2    1.508
C2=O3    1.216
C2-C4    1.498
C4=C5    1.340
C5-N6    1.405
N6:N7    1.363
N7:N8    1.285
N8:N9    1.368
N9:C10   1.293
C10-F11  1.302
C4-C12   1.499
C12-C13  1.531
C13-O14  1.421
C13-P15  1.862
P15-C16  1.840
P15-C17  1.834
C10:N6   1.345

angle       value (degrees)
C1-C2-O3    120.5
C1-C2-C4    120.3
O3-C2-C4    119.2
C2-C4-C5    117.4
C2-C4-C12   116.4
C5-C4-C12   126.2
C4-C5-N6    126.6
C5-N6-N7    127.1
C5-N6-C10   127.2
N7-N6-C10   105.7
N6-N7-N8    106.6
N7-N8-N9    111.9
N8-N9-C10   103.9
N9-C10-F11  126.7

**CC(=O)/C(=C\n1nnnc1F)C[C@@H](O)P(C)C**

bond     length (Å)
C1-C2    1.502
C2=O3    1.216
C2-C4    1.501
C4=C5    1.337
C5-N6    1.408
N6:N7    1.361
N7:N8    1.286
N8:N9    1.366
N9:C10   1.296
C10-F11  1.301
C4-C12   1.508
C12-C13  1.541
C13-O14  1.409
C13-P15  1.876
P15-C16  1.836
P15-C17  1.835
C10:N6   1.341

angle       value (degrees)
C1-C2-O3    121.1
C1-C2-C4    119.0
O3-C2-C4    119.5
C2-C4-C5    123.5
C2-C4-C12   117.7
C5-C4-C12   118.7
C4-C5-N6    123.8
C5-N6-N7    124.1
C5-N6-C10   129.9
N7-N6-C10   106.0
N6-N7-N8    106.6
N7-N8-N9    111.7
N8-N9-C10   104.1
N9-C10-F11  126.8